## Computed bond dissociation enthalpies (gas phase, 298.15 K, some bonds left out, machine-learned potential, ±0.5 kcal/mol)

### (4-cyanophenyl)acetylene, C#Cc1ccc(C#N)cc1

bond: radicals formed | bond dissociation enthalpy (kcal/mol)
- C-H: C#Cc1[c]cc(C#N)cc1 + hydrogen atom, [H] | 114.7
- C-H: C#Cc1c[c]c(C#N)cc1 + hydrogen atom, [H] | 114.7
- C-H: [C]#Cc1ccc(C#N)cc1 + hydrogen atom, [H] | 132.2
- C-C: C#Cc1cc[c]cc1 + [C]#N | 133.4
- C-C: [C]#C + N#Cc1cc[c]cc1 | 139.6

### OCc1ccc2ccccc2n1

- C-H: O[CH]c1ccc2ccccc2n1 + hydrogen atom, [H] | 79.0
- C-O: hydroxyl radical, [OH] + [CH2]c1ccc2ccccc2n1 | 85.0
- C-C: [CH2]O + [c]1ccc2ccccc2n1 | 97.5
- O-H: [O]Cc1ccc2ccccc2n1 + hydrogen atom, [H] | 107.3
- C-H: OCc1c[c]c2ccccc2n1 + hydrogen atom, [H] | 112.6
- C-H: OCc1ccc2cc[c]cc2n1 + hydrogen atom, [H] | 112.9
- C-H: OCc1ccc2[c]cccc2n1 + hydrogen atom, [H] | 113.0
- C-H: OCc1ccc2c[c]ccc2n1 + hydrogen atom, [H] | 113.2
- C-H: OCc1[c]cc2ccccc2n1 + hydrogen atom, [H] | 113.4
- C-H: OCc1ccc2ccc[c]c2n1 + hydrogen atom, [H] | 114.9

### C=C(COC=C[Si](C)(C)C)CC(C)=O

- C-O: [CH2]C(=C)CC(C)=O + C[Si](C)(C)C=C[O] | 52.3
- C-C: [CH2]C(=C)COC=C[Si](C)(C)C + acetyl radical, C[C]=O | 71.0
- C-C: C=C(C[C]=O)COC=C[Si](C)(C)C + methyl radical, [CH3] | 84.5
- C-H: C=C([CH]OC=C[Si](C)(C)C)CC(C)=O + hydrogen atom, [H] | 84.8
- C-H: C=C([CH]C(C)=O)COC=C[Si](C)(C)C + hydrogen atom, [H] | 85.0
- C-Si: C=C(COC=C[Si](C)C)CC(C)=O + methyl radical, [CH3] | 91.5
- C-C: C=[C]COC=C[Si](C)(C)C + [CH2]C(C)=O | 95.7
- C-H: [CH2]C(=O)CC(=C)COC=C[Si](C)(C)C + hydrogen atom, [H] | 96.7
- C-C: C=[C]CC(C)=O + [CH2]OC=C[Si](C)(C)C | 98.2
- C-O: C=C(C[O])CC(C)=O + [CH]=C[Si](C)(C)C | 99.2
- C-H: [CH2][Si](C)(C)C=COCC(=C)CC(C)=O + hydrogen atom, [H] | 101.6
- C-H: C=C(COC=[C][Si](C)(C)C)CC(C)=O + hydrogen atom, [H] | 104.2
- C-Si: [CH]=COCC(=C)CC(C)=O + C[Si](C)C | 105.9
- C-H: C=C(CO[C]=C[Si](C)(C)C)CC(C)=O + hydrogen atom, [H] | 106.6
- C-H: [CH]=C(COC=C[Si](C)(C)C)CC(C)=O + hydrogen atom, [H] | 112.4

### CC(=O)Nc1cc2ccc(OC(C)=O)cc2o1

- C-O: CC(=O)Nc1cc2ccc([O])cc2o1 + acetyl radical, C[C]=O | 70.6
- C-N: acetyl radical, C[C]=O + CC(=O)Oc1ccc2cc([NH])oc2c1 | 71.7
- N-H: CC(=O)[N]c1cc2ccc(OC(C)=O)cc2o1 + hydrogen atom, [H] | 86.2
- C-C: methyl radical, [CH3] + CC(=O)Oc1ccc2cc(N[C]=O)oc2c1 | 89.8
- C-C: CC(=O)Nc1cc2ccc(O[C]=O)cc2o1 + methyl radical, [CH3] | 93.5
- C-H: [CH2]C(=O)Nc1cc2ccc(OC(C)=O)cc2o1 + hydrogen atom, [H] | 97.6
- C-H: [CH2]C(=O)Oc1ccc2cc(NC(C)=O)oc2c1 + hydrogen atom, [H] | 98.6
- C-O: CC(=O)Nc1cc2cc[c]cc2o1 + CC([O])=O | 99.7
- C-H: CC(=O)Nc1cc2[c]cc(OC(C)=O)cc2o1 + hydrogen atom, [H] | 113.9
- C-H: CC(=O)Nc1cc2c[c]c(OC(C)=O)cc2o1 + hydrogen atom, [H] | 114.9
- C-H: CC(=O)Nc1cc2ccc(OC(C)=O)[c]c2o1 + hydrogen atom, [H] | 115.3
- C-N: CC([NH])=O + CC(=O)Oc1ccc2c[c]oc2c1 | 118.6
- C-H: CC(=O)Nc1[c]c2ccc(OC(C)=O)cc2o1 + hydrogen atom, [H] | 121.7

### COC(=O)C(=O)c1cccc(C)c1[N+](=O)[O-]

- C-C: CO[C]=O + Cc1cccc([C]=O)c1[N+](=O)[O-] | 81.4
- C-H: [CH2]c1cccc(C(=O)C(=O)OC)c1[N+](=O)[O-] + hydrogen atom, [H] | 91.3
- C-C: COC(=O)[C]=O + Cc1ccc[c]c1[N+](=O)[O-] | 97.7
- C-O: methoxy radical, C[O] + Cc1cccc(C(=O)[C]=O)c1[N+](=O)[O-] | 98.5
- C-H: [CH2]OC(=O)C(=O)c1cccc(C)c1[N+](=O)[O-] + hydrogen atom, [H] | 100.0
- C-C: COC(=O)C(=O)c1ccc[c]c1[N+](=O)[O-] + methyl radical, [CH3] | 105.3
- C-H: COC(=O)C(=O)c1cc[c]c(C)c1[N+](=O)[O-] + hydrogen atom, [H] | 113.3
- C-H: COC(=O)C(=O)c1c[c]cc(C)c1[N+](=O)[O-] + hydrogen atom, [H] | 113.5
- C-H: COC(=O)C(=O)c1[c]ccc(C)c1[N+](=O)[O-] + hydrogen atom, [H] | 115.4

### CC(=O)c1cscc1S

- S-H: CC(=O)c1cscc1[S] + hydrogen atom, [H] | 81.9
- C-C: methyl radical, [CH3] + O=[C]c1cscc1S | 85.4
- C-S: CC(=O)c1[c]csc1 + sulfanyl radical, [SH] | 90.5
- C-H: [CH2]C(=O)c1cscc1S + hydrogen atom, [H] | 96.9
- C-C: acetyl radical, C[C]=O + Sc1[c]csc1 | 102.5
- C-H: CC(=O)c1[c]scc1S + hydrogen atom, [H] | 116.8
- C-H: CC(=O)c1cs[c]c1S + hydrogen atom, [H] | 118.9

### OCc1ccc(Cl)cn1

- C-H: O[CH]c1ccc(Cl)cn1 + hydrogen atom, [H] | 79.2
- C-O: hydroxyl radical, [OH] + [CH2]c1ccc(Cl)cn1 | 83.9
- C-Cl: OCc1cc[c]cn1 + chlorine atom, [Cl] | 96.8
- C-C: [CH2]O + Clc1cc[c]nc1 | 98.2
- O-H: [O]Cc1ccc(Cl)cn1 + hydrogen atom, [H] | 106.1
- C-H: OCc1ccc(Cl)[c]n1 + hydrogen atom, [H] | 109.8
- C-H: OCc1[c]cc(Cl)cn1 + hydrogen atom, [H] | 113.3
- C-H: OCc1c[c]c(Cl)cn1 + hydrogen atom, [H] | 114.1